# Reaction energies (calculated, isolated molecules, 298.15 K, from a machine-learned potential, ±0.02 eV)

reaction	type	heat of reaction (eV)	Gibbs energy of reaction (eV)	log10 K
NC(=O)CC(N)O + methane, C -> CCC(N)O + formamide, NC=O	exchange of groups with methane	0.512	0.389	-6.6
NC(=O)CC(N)O -> NC(=O)CC(N)=O + hydrogen, [H][H]	loss of hydrogen from the alcohol	0.109	-0.293	5.0
NC(=O)CC(N)O + water, O -> ammonia, N + NC(O)CC(=O)O	hydrolysis of the C(=O)-N bond	0.072	0.076	-1.3
NC(=O)CC(N)O + methane, C -> CCC(N)=O + NCO	exchange of groups with methane	0.446	0.294	-5.0
NC(=O)CC(N)O + chlorine, ClCl -> NC(=O)CC(N)(O)Cl + hydrogen chloride, Cl	chlorination of a saturated carbon	-1.558	-1.519	25.7
NC(=O)CC(N)O + chlorine, ClCl -> NC(=O)C(Cl)C(N)O + hydrogen chloride, Cl	chlorination of a saturated carbon	-1.151	-1.106	18.7
NC(=O)CC(N)O -> NC=CC(N)=O + water, O	loss of water	0.246	-0.270	4.6
NC(=O)CC(O)F -> NC(=O)C=CF + water, O	loss of water	0.935	0.387	-6.5
NC(=O)CC(O)F + water, O -> ammonia, N + O=C(O)CC(O)F	hydrolysis of the C(=O)-N bond	0.105	0.112	-1.9
NC(=O)CC(O)F -> NC(=O)CC(=O)F + hydrogen, [H][H]	loss of hydrogen from the alcohol	0.509	0.101	-1.7
NC(=O)CC(O)F + methane, C -> CCC(O)F + formamide, NC=O	exchange of groups with methane	0.460	0.337	-5.7
NC(=O)CC(O)F + chlorine, ClCl -> NC(=O)C(Cl)C(O)F + hydrogen chloride, Cl	chlorination of a saturated carbon	-1.169	-1.131	19.1
NC(=O)CC(O)F + chlorine, ClCl -> NC(=O)CC(O)(F)Cl + hydrogen chloride, Cl	chlorination of a saturated carbon	-1.362	-1.324	22.4
NC(=O)CC(O)F + methane, C -> acetamide, CC(N)=O + CC(O)F	exchange of groups with methane	0.195	0.032	-0.5